Conformers of COCCC=C=CP(C)C (computed, isolated molecules, atoms numbered as in the SMILES, hydrogens last, from a machine-learned potential, ±0.1 kcal/mol)

| conformer | shape | energy above the lowest (kcal/mol) |
| --- | --- | --- |
| 1 | C1-O2-C3-C4 171°; O2-C3-C4-C5 -68°; C3-C4-C5-C6 -8°; C6-C7-P8-C9 118° | 0.00 |
| 2 | C1-O2-C3-C4 -179°; O2-C3-C4-C5 62°; C3-C4-C5-C6 116°; C6-C7-P8-C9 -108° | 1.05 |
| 3 | C1-O2-C3-C4 179°; O2-C3-C4-C5 -62°; C3-C4-C5-C6 -120°; C6-C7-P8-C9 12° | 1.19 |
| 4 | C1-O2-C3-C4 -66°; O2-C3-C4-C5 -59°; C3-C4-C5-C6 105°; C6-C7-P8-C9 -126° | 1.27 |
| 5 | C1-O2-C3-C4 179°; O2-C3-C4-C5 176°; C3-C4-C5-C6 116°; C6-C7-P8-C9 -13° | 1.47 |